# Proton affinities, calculated (isolated molecules, 298.15 K, machine-learned potential, ±0.4 kcal/mol)

## C=CCC=CP

| ion formed | atom | proton affinity (kcal/mol) |
| --- | --- | --- |
| C=CCC=C[PH3+] | P | 208.4 |

## CP(C)c1ccno1

| ion formed | atom | proton affinity (kcal/mol) |
| --- | --- | --- |
| C[PH+](C)c1ccno1 | P | 216.4 |
| CP(C)c1cc[nH+]o1 | N | 209.7 |

## C#CCC(C)OC

| ion formed | atom | proton affinity (kcal/mol) |
| --- | --- | --- |
| C#CCC(C)[OH+]C | O | 200.6 |

## CCCB(O)O

| ion formed | atom | proton affinity (kcal/mol) |
| --- | --- | --- |
| CCCB(O)[OH2+] | O | 183.7 |